Computed deprotonation enthalpies (isolated molecules, 298.15 K, ±2 kJ/mol)

CNC(Nc1cnc(N=Nc2nccs2)cn1)C1CCNCC1:

ion formed: atom | deprotonation enthalpy (kJ/mol)
CNC([N-]c1cnc(N=Nc2nccs2)cn1)C1CCNCC1: N | 1391
CNC(Nc1cnc(N=Nc2nccs2)cn1)C1CC[N-]CC1: N | 1541

C=Cc1ccc(F)[nH]1:

C=Cc1ccc(F)[n-]1: N | 1433

NCCO[N+](=O)[O-]:

[NH-]CCO[N+](=O)[O-]: N | 1603

COC(=O)C(N)S(C)(=O)=O:

COC(=O)[C-](N)S(C)(=O)=O: C | 1456
[CH2-]S(=O)(=O)C(N)C(=O)OC: C | 1500